# Geometry and vibrations of C[Si](C)(C)[C@H]1CC[C@@H]2CN(C(F)(F)F)CC[C@H]2C1, C13H24F3NSi, calculated (gas phase, Å, at the energy minimum)

42
C13H24F3NSi
C -1.90 1.67 3.32
Si -0.25 0.82 3.09
C 1.07 1.79 3.99
C -0.34 -0.91 3.79
C 0.16 0.76 1.25
C 1.55 0.17 0.97
C 1.87 0.16 -0.52
C 0.80 -0.57 -1.31
C 1.11 -0.57 -2.80
N 0.08 -1.31 -3.53
C 0.41 -1.54 -4.87
F 1.58 -2.18 -4.97
F -0.52 -2.29 -5.47
F 0.53 -0.42 -5.62
C -1.25 -0.69 -3.36
C -1.62 -0.69 -1.89
C -0.58 0.04 -1.06
C -0.90 0.03 0.43
H -1.89 2.67 2.89
H -2.14 1.76 4.38
H -2.71 1.11 2.85
H 2.04 1.30 3.93
H 1.18 2.79 3.57
H 0.82 1.90 5.05
H -0.57 -0.88 4.85
H 0.61 -1.44 3.68
H -1.11 -1.51 3.30
H 0.18 1.81 0.92
H 1.58 -0.86 1.34
H 2.32 0.72 1.52
H 2.85 -0.30 -0.69
H 1.94 1.20 -0.87
H 0.77 -1.62 -0.98
H 2.07 -1.04 -2.98
H 1.17 0.47 -3.16
H -1.24 0.34 -3.75
H -1.97 -1.27 -3.94
H -2.60 -0.22 -1.77
H -1.71 -1.72 -1.55
H -0.54 1.08 -1.39
H -0.97 -1.01 0.77
H -1.89 0.48 0.59

Harmonic vibrations (cm^-1): 23, 33, 58, 79, 88, 128, 146, 148, 155, 162, 164, 176, 196, 199, 231, 246, 257, 277, 318, 334, 340, 367, 410, 437, 446, 467, 496, 502, 566, 602, 616, 631, 675, 695, 698, 706, 722, 762, 777, 788, 807, 851, 859, 860, 872, 896, 910, 941, 966, 979, 995, 1021, 1052, 1074, 1079, 1109, 1115, 1133, 1147, 1150, 1172, 1190, 1200, 1221, 1247, 1262, 1281, 1286, 1288, 1291, 1295, 1304, 1314, 1321, 1336, 1347, 1371, 1380, 1381, 1392, 1397, 1407, 1411, 1433, 1459, 1460, 1462, 1471, 1472, 1478, 1482, 1489, 1490, 1498, 1506, 1519, 2967, 2968, 2972, 2980, 2998, 3004, 3008, 3013, 3025, 3025, 3026, 3032, 3052, 3060, 3068, 3082, 3105, 3106, 3108, 3109, 3111, 3111, 3116, 3127
Zero-point energy: 9.759 eV
Entropy at 298.15 K (vibrations below 60 cm^-1 counted as 60): 602.0 J/(mol K)
Rotational constants (GHz): 1.051, 0.143, 0.136